Isomers of C6H7N3O2 (calculated, isolated molecules, 298.15 K, machine-learned potential, ±0.5 kcal/mol)

isomer	enthalpy above the lowest of these (kcal/mol)
N#C[C@H]1C(=O)NC(=O)[C@@H]1CN	0.0
NC(=O)c1nccc(CO)n1	5.8